A relaxed molecule: computed positions (pm); atoms in the order of the SMILES, hydrogens last

O=C/C(O)=C\C(=O)Cc1cccs1

Bonds of each atom but hydrogen, with their lengths:
O1: C2 121.5
C2: O1 121.5, C3 149.2, H14 108.9
C3: C2 149.2, O4 133.9, C5 134.8
O4: C3 133.9, H15 97.2
C5: C3 134.8, C6 147.3, H16 108.3
C6: C5 147.3, O7 121.7, C8 152.3
O7: C6 121.7
C8: C6 152.3, C9 149.7, H17 108.8, H18 109.2
C9: C8 149.7, C10 136.8, S13 172.2
C10: C9 136.8, C11 142.2, H19 108.0
C11: C10 142.2, C12 136.4, H20 107.9
C12: C11 136.4, S13 171.2, H21 107.7
S13: C9 172.2, C12 171.2

Double bonds: O1=C2, C3=C5, C6=O7
Aromatic bonds: C9:C10, C9:S13, C10:C11, C11:C12, C12:S13

C3=C5 E: O4 and C6 on opposite sides

21
O=C/C(O)=C\C(=O)Cc1cccs1
O -210.8 -349.6 206.0
C -189.3 -233.2 178.6
C -47.8 -191.8 155.4
O 39.0 -293.1 166.6
C -5.6 -67.9 123.0
C -91.4 51.2 110.9
O -209.0 55.3 141.8
C -21.7 174.7 55.4
C 34.7 150.3 -81.1
C 165.9 148.9 -119.7
C 183.0 118.2 -257.5
C 64.2 96.4 -320.9
S -68.4 113.2 -213.9
H -267.5 -157.9 169.4
H -14.6 -371.1 188.7
H 100.0 -55.1 102.6
H -94.3 255.8 55.7
H 60.5 201.2 122.2
H 247.1 169.6 -51.5
H 278.7 112.9 -307.0
H 47.3 72.0 -424.4